Calculated reaction thermochemistry (isolated molecules, 298.15 K, from a machine-learned potential, ±3 kJ/mol):

reaction                                                                              type                                ΔH (kJ/mol)
CC(C)CCCCO + methane (C) → CCC(C)C + 1-propanol (CCCO)                                exchange of groups with methane     11.3
CC#CC(=O)C(=O)CC + chlorine (ClCl) → CC#CC(=O)C(=O)CCCl + hydrogen chloride (Cl)      chlorination of a saturated carbon  -113.9
NCC(=O)NCC1CO1 + chlorine (ClCl) → NCC(=O)NCC1(Cl)CO1 + hydrogen chloride (Cl)        chlorination of a saturated carbon  -134.7
CC(C)(C)c1cnccc1N + chlorine (ClCl) → CC(C)(C)c1cnc(Cl)cc1N + hydrogen chloride (Cl)  chlorination of the aromatic ring   -131.9